Geometry (calculated, gas phase, Å, at the energy minimum)

NC[C@H]1CCC[C@@H]1C(=O)c1cncnn1, C10H14N4O:

29
NC[C@H]1CCC[C@@H]1C(=O)c1cncnn1
N -1.553 -1.000 1.924
C -2.224 0.144 1.304
C -1.733 0.312 -0.120
C -2.229 1.562 -0.841
C -1.284 1.655 -2.036
C 0.094 1.304 -1.451
C -0.208 0.434 -0.193
C 0.480 -0.898 -0.282
O -0.023 -1.894 -0.760
C 1.903 -0.979 0.196
C 2.561 -2.214 0.261
N 3.813 -2.287 0.674
C 4.359 -1.105 0.996
N 3.781 0.089 0.945
N 2.513 0.148 0.538
H -1.867 -1.125 2.877
H -1.786 -1.849 1.423
H -3.317 0.066 1.306
H -1.960 1.035 1.879
H -2.029 -0.565 -0.703
H -2.106 2.435 -0.194
H -3.279 1.501 -1.125
H -1.292 2.629 -2.522
H -1.572 0.910 -2.779
H 0.721 0.783 -2.175
H 0.634 2.199 -1.147
H 0.169 0.944 0.692
H 2.050 -3.122 -0.024
H 5.384 -1.111 1.337

Rotational constants (GHz): 1.141, 0.378, 0.338

CC(=O)N[C@H](C)CCN(C)C, C8H18N2O:

29
CC(=O)N[C@H](C)CCN(C)C
C 1.727 -0.356 2.945
C 0.583 0.540 2.536
O 0.047 1.303 3.327
N 0.199 0.436 1.243
C -0.963 1.148 0.738
C -2.253 0.425 1.109
C -0.813 1.385 -0.765
C -0.771 0.131 -1.630
N 0.396 -0.724 -1.394
C 1.609 -0.110 -1.913
C 0.193 -2.015 -2.030
H 2.436 0.226 3.527
H 2.232 -0.806 2.093
H 1.338 -1.146 3.585
H 0.574 -0.286 0.642
H -0.967 2.117 1.237
H -2.271 -0.587 0.704
H -3.122 0.965 0.730
H -2.332 0.362 2.192
H 0.075 1.994 -0.939
H -1.666 1.980 -1.097
H -0.814 0.422 -2.692
H -1.659 -0.472 -1.435
H 1.814 0.826 -1.398
H 1.535 0.093 -2.992
H 2.451 -0.780 -1.747
H 0.051 -1.922 -3.117
H 1.058 -2.652 -1.852
H -0.686 -2.499 -1.608

Rotational constants (GHz): 1.509, 0.678, 0.555

Fc1cnccc1-c1ccccc1, C11H8FN:

21
Fc1cnccc1-c1ccccc1
F 1.702 -1.938 -0.548
C 1.954 -0.699 -0.099
C 3.273 -0.350 0.139
N 3.628 0.848 0.601
C 2.643 1.720 0.834
C 1.302 1.440 0.622
C 0.911 0.189 0.137
C -0.510 -0.143 -0.088
C -1.469 0.278 0.836
C -2.816 0.012 0.628
C -3.222 -0.677 -0.510
C -2.273 -1.101 -1.434
C -0.925 -0.842 -1.224
H 4.056 -1.073 -0.049
H 2.944 2.691 1.203
H 0.554 2.196 0.812
H -1.156 0.802 1.729
H -3.547 0.337 1.355
H -4.270 -0.884 -0.674
H -2.584 -1.635 -2.321
H -0.194 -1.172 -1.948

Rotational constants (GHz): 1.936, 0.531, 0.438

CCO[SiH2]CCO, C4H12O2Si:

19
CCO[SiH2]CCO
C 0.713 -2.766 0.427
C 0.614 -1.796 -0.724
O 0.351 -0.493 -0.210
Si 0.137 0.809 -1.198
C -0.184 2.255 -0.076
C -1.180 1.939 1.043
O -0.645 1.049 2.003
H -0.223 -2.794 0.983
H 1.510 -2.468 1.105
H 0.927 -3.768 0.057
H -0.190 -2.088 -1.405
H 1.547 -1.777 -1.292
H -1.022 0.553 -2.085
H 1.330 1.004 -2.051
H 0.750 2.599 0.371
H -0.567 3.077 -0.689
H -1.432 2.847 1.589
H -2.110 1.544 0.620
H -0.326 0.273 1.531

Rotational constants (GHz): 3.122, 1.306, 0.970

COc1oc(N(N)CB(O)O)nc1S(N)(=O)=O, C5H11BN4O6S:

28
COc1oc(N(N)CB(O)O)nc1S(N)(=O)=O
C 0.131 -1.852 2.971
O -0.734 -0.781 2.546
C -0.306 -0.084 1.510
O -1.092 -0.168 0.379
C -0.477 0.648 -0.513
N -1.089 0.818 -1.721
N -0.269 1.397 -2.718
C -1.908 -0.283 -2.233
B -1.067 -1.553 -2.670
O 0.253 -1.571 -2.355
O -1.603 -2.623 -3.324
N 0.605 1.219 -0.091
C 0.717 0.753 1.223
S 2.047 1.255 2.225
N 1.989 2.884 2.239
O 1.753 0.813 3.548
O 3.257 0.905 1.566
H 1.056 -1.446 3.368
H 0.324 -2.520 2.134
H -0.416 -2.374 3.747
H -0.188 2.382 -2.501
H 0.666 1.002 -2.634
H -2.635 -0.552 -1.465
H -2.474 0.122 -3.071
H 0.694 -2.374 -2.644
H -2.535 -2.533 -3.522
H 2.148 3.277 1.322
H 1.154 3.240 2.683

Rotational constants (GHz): 0.767, 0.256, 0.224

CC(C)[C@H]1C=CCC[C@H]1CO, C10H18O:

29
CC(C)[C@H]1C=CCC[C@H]1CO
C 1.310 0.449 -2.229
C -0.047 0.708 -1.580
C -0.583 2.045 -2.087
C 0.053 0.693 -0.043
C -1.289 0.885 0.623
C -1.632 0.332 1.790
C -0.714 -0.541 2.591
C 0.716 -0.470 2.068
C 0.759 -0.543 0.540
C 0.152 -1.842 0.035
O 0.832 -2.919 0.675
H 1.713 -0.532 -1.985
H 2.033 1.198 -1.899
H 1.232 0.517 -3.314
H -0.743 -0.078 -1.893
H -1.598 2.248 -1.754
H -0.584 2.065 -3.177
H 0.055 2.861 -1.740
H 0.680 1.558 0.217
H -2.010 1.518 0.124
H -2.625 0.515 2.184
H -1.075 -1.573 2.564
H -0.746 -0.243 3.640
H 1.163 0.480 2.374
H 1.317 -1.270 2.496
H 1.806 -0.532 0.231
H 0.269 -1.916 -1.048
H -0.917 -1.873 0.260
H 0.473 -3.741 0.339

Rotational constants (GHz): 1.485, 0.888, 0.644